## Computed reaction thermochemistry (gas phase, 298.15 K, from a machine-learned potential, ±0.6 kcal/mol)

reaction: heat of reaction (kcal/mol)
CC(C)CSCC(C)C + chlorine (ClCl) ⇌ CC(C)CSC(Cl)C(C)C + hydrogen chloride (Cl): -30.3
CC(C)CSCC(C)C + methane (C) ⇌ propane (CCC) + CCSCC(C)C: 4.8
CC(C)CSCC(C)C + hydrogen peroxide (OO) ⇌ CC(C)CS(=O)CC(C)C + water (O): -51.9
CC(C)CSCC(C)C + methane (C) ⇌ ethane (CC) + CCCSCC(C)C: 4.6
CC(C)CSCC(C)C + chlorine (ClCl) ⇌ CC(C)CSCC(C)(C)Cl + hydrogen chloride (Cl): -33.2
ONCc1ccccn1 + chlorine (ClCl) ⇌ ONC(Cl)c1ccccn1 + hydrogen chloride (Cl): -31.8
ONCc1ccccn1 + nitric acid (O[N+](=O)[O-]) ⇌ O=[N+]([O-])c1cccnc1CNO + water (O): -26.1
ONCc1ccccn1 + chlorine (ClCl) ⇌ ONCc1cc(Cl)ccn1 + hydrogen chloride (Cl): -29.4
ONCc1ccccn1 + nitric acid (O[N+](=O)[O-]) ⇌ O=[N+]([O-])c1cccc(CNO)n1 + water (O): -29.1
ONCc1ccccn1 + chlorine (ClCl) ⇌ ONCc1cccc(Cl)n1 + hydrogen chloride (Cl): -30.9
CN(C)CC#CCN(C)C + methane (C) ⇌ C#CCN(C)C + CCN(C)C: 6.4
CN(C)CC#CCN(C)C + methane (C) ⇌ CC#CCN(C)C + trimethylamine (CN(C)C): 3.0
CN(C)CC#CCN(C)C + chlorine (ClCl) ⇌ CN(C)CC#CC(Cl)N(C)C + hydrogen chloride (Cl): -32.7
CN(C)CC#CCN(C)C + hydrogen ([H][H]) ⇌ CN(C)CC=CCN(C)C: -40.3
CN(C)CC#CCN(C)C + chlorine (ClCl) ⇌ CN(C)CC#CCN(C)CCl + hydrogen chloride (Cl): -32.5